Bond lengths and angles, computed (isolated molecules, atoms numbered as in the SMILES, hydrogens last):

CC(=O)NCC(=O)O/N=C/CC(=O)O:

bond: length (Å)
- C1-C2: 1.508
- C2=O3: 1.220
- C2-N4: 1.355
- N4-C5: 1.436
- C5-C6: 1.507
- C6=O7: 1.198
- C6-O8: 1.360
- O8-N9: 1.416
- N9=C10: 1.271
- C10-C11: 1.489
- C11-C12: 1.507
- C12=O13: 1.201
- C12-O14: 1.344

angle: value (degrees)
- C1-C2-O3: 122.6
- C1-C2-N4: 115.8
- O3-C2-N4: 121.6
- C2-N4-C5: 120.3
- N4-C5-C6: 108.0
- C5-C6-O7: 124.3
- C5-C6-O8: 117.7
- O7-C6-O8: 118.0
- C6-O8-N9: 113.0
- O8-N9-C10: 109.2
- N9-C10-C11: 117.8
- C10-C11-C12: 111.4
- C11-C12-O13: 125.3
- C11-C12-O14: 111.1

CC(=O)NCC(=O)O/N=C\Oc1ccccc1:

bond: length (Å)
- C1-C2: 1.508
- C2=O3: 1.220
- C2-N4: 1.355
- N4-C5: 1.437
- C5-C6: 1.507
- C6=O7: 1.199
- C6-O8: 1.358
- O8-N9: 1.414
- N9=C10: 1.273
- C10-O11: 1.337
- O11-C12: 1.389
- C12:C13: 1.387
- C13:C14: 1.392
- C14:C15: 1.389
- C15:C16: 1.392
- C16:C17: 1.389
- C17:C12: 1.386

angle: value (degrees)
- C1-C2-O3: 122.4
- C1-C2-N4: 115.8
- O3-C2-N4: 121.8
- C2-N4-C5: 120.4
- N4-C5-C6: 107.9
- C5-C6-O7: 124.2
- C5-C6-O8: 117.8
- O7-C6-O8: 117.9
- C6-O8-N9: 112.4
- O8-N9-C10: 109.9
- N9-C10-O11: 124.6
- C10-O11-C12: 116.7
- O11-C12-C13: 121.5
- O11-C12-C17: 116.7

CC(=O)NCC(=O)O/N=C/c1cccs1:

bond: length (Å)
- C1-C2: 1.508
- C2=O3: 1.220
- C2-N4: 1.355
- N4-C5: 1.436
- C5-C6: 1.506
- C6=O7: 1.199
- C6-O8: 1.359
- O8-N9: 1.414
- N9=C10: 1.279
- C10-C11: 1.443
- C11:C12: 1.374
- C12:C13: 1.417
- C13:C14: 1.367
- C14:S15: 1.710
- S15:C11: 1.720

angle: value (degrees)
- C1-C2-O3: 122.7
- C1-C2-N4: 115.7
- O3-C2-N4: 121.7
- C2-N4-C5: 120.3
- N4-C5-C6: 108.0
- C5-C6-O7: 124.4
- C5-C6-O8: 117.6
- O7-C6-O8: 118.0
- C6-O8-N9: 113.1
- O8-N9-C10: 108.8
- N9-C10-C11: 120.3
- C10-C11-C12: 125.8
- C10-C11-S15: 122.7
- C12-C11-S15: 111.5

CC(=O)O/C=N/OC(=O)CC(=O)O:

bond: length (Å)
- C1-C2: 1.492
- C2=O3: 1.194
- C2-O4: 1.382
- O4-C5: 1.356
- C5=N6: 1.268
- N6-O7: 1.411
- O7-C8: 1.367
- C8=O9: 1.194
- C8-C10: 1.507
- C10-C11: 1.506
- C11=O12: 1.200
- C11-O13: 1.345

angle: value (degrees)
- C1-C2-O3: 127.4
- C1-C2-O4: 109.5
- O3-C2-O4: 123.0
- C2-O4-C5: 116.4
- O4-C5-N6: 115.9
- C5-N6-O7: 107.8
- N6-O7-C8: 113.1
- O7-C8-O9: 117.8
- O7-C8-C10: 117.6
- O9-C8-C10: 124.6
- C8-C10-C11: 111.9
- C10-C11-O12: 125.6
- C10-C11-O13: 110.9
- O12-C11-O13: 123.5

CC(=O)O/C=N/OC(=O)CC(F)F:

bond: length (Å)
- C1-C2: 1.492
- C2=O3: 1.195
- C2-O4: 1.381
- O4-C5: 1.355
- C5=N6: 1.269
- N6-O7: 1.418
- O7-C8: 1.362
- C8=O9: 1.193
- C8-C10: 1.508
- C10-C11: 1.506
- C11-F12: 1.358
- C11-F13: 1.358

angle: value (degrees)
- C1-C2-O3: 127.4
- C1-C2-O4: 109.6
- O3-C2-O4: 123.0
- C2-O4-C5: 116.3
- O4-C5-N6: 115.9
- C5-N6-O7: 106.8
- N6-O7-C8: 111.9
- O7-C8-O9: 125.7
- O7-C8-C10: 108.9
- O9-C8-C10: 125.3
- C8-C10-C11: 110.5
- C10-C11-F12: 109.5
- C10-C11-F13: 109.2
- F12-C11-F13: 107.2

CC(=O)O/C=N\OC(=O)CC(F)F:

bond: length (Å)
- C1-C2: 1.492
- C2=O3: 1.194
- C2-O4: 1.385
- O4-C5: 1.357
- C5=N6: 1.270
- N6-O7: 1.412
- O7-C8: 1.364
- C8=O9: 1.192
- C8-C10: 1.508
- C10-C11: 1.506
- C11-F12: 1.358
- C11-F13: 1.358

angle: value (degrees)
- C1-C2-O3: 127.4
- C1-C2-O4: 109.6
- O3-C2-O4: 123.0
- C2-O4-C5: 116.3
- O4-C5-N6: 123.8
- C5-N6-O7: 109.9
- N6-O7-C8: 111.7
- O7-C8-O9: 125.8
- O7-C8-C10: 108.8
- O9-C8-C10: 125.3
- C8-C10-C11: 110.5
- C10-C11-F12: 109.3
- C10-C11-F13: 109.4
- F12-C11-F13: 107.1